# Computed enthalpies of homolysis of CSC1CCCC(N)N1 (gas phase, 298.15 K, ±0.02 eV)

| bond | radicals formed | enthalpy of homolysis (eV) |
| --- | --- | --- |
| C-S | [CH3] (methyl radical) + NC1CCCC([S])N1 | 3.231 |
| C-S | C[S] + NC1CCC[CH]N1 | 2.907 |
| C-N | CSC1CCC[CH]N1 + [NH2] (amino radical) | 3.610 |
| C-H | [CH2]SC1CCCC(N)N1 + [H] (hydrogen atom) | 4.027 |
| C-H | CS[C]1CCCC(N)N1 + [H] (hydrogen atom) | 3.833 |
| C-H | CSC1[CH]CCC(N)N1 + [H] (hydrogen atom) | 4.348 |
| C-H | CSC1C[CH]CC(N)N1 + [H] (hydrogen atom) | 4.293 |
| C-H | CSC1CC[CH]C(N)N1 + [H] (hydrogen atom) | 4.373 |
| C-H | CSC1CCC[C](N)N1 + [H] (hydrogen atom) | 3.961 |
| N-H | CSC1CCCC([NH])N1 + [H] (hydrogen atom) | 4.410 |
| N-H | CSC1CCCC(N)[N]1 + [H] (hydrogen atom) | 4.168 |